Conformers (calculated, isolated molecules, atoms numbered as in the SMILES, hydrogens last, ±0.1 kcal/mol):

**C[C@H]1CC[C@]2(B(O)O)NCCC[C@@]2(P(C)C)C1**

conformer	shape	energy above the lowest (kcal/mol)
1	C4-C5-B6-O7 -60°; C5-B6-O7-H26 3°; C5-B6-O8-H27 180°; C12-C13-P14-C15 31°; C1 on C2 equatorial; B6 on C5 axial; N9 on C5 equatorial; C12 on C13 equatorial; P14 on C13 axial; C4 on C5 equatorial; B6 on C5 axial; P14 on C13 axial; C17 on C13 equatorial	0.00
2	C4-C5-B6-O7 -61°; C5-B6-O7-H26 -179°; C5-B6-O8-H27 -180°; C12-C13-P14-C15 73°; C1 on C2 equatorial; B6 on C5 axial; N9 on C5 equatorial; C12 on C13 equatorial; P14 on C13 axial; C4 on C5 equatorial; B6 on C5 axial; P14 on C13 axial; C17 on C13 equatorial	0.69
3	C4-C5-B6-O7 -65°; C5-B6-O7-H26 179°; C5-B6-O8-H27 -180°; C12-C13-P14-C15 -73°; C1 on C2 equatorial; B6 on C5 axial; N9 on C5 equatorial; C12 on C13 equatorial; P14 on C13 axial; C4 on C5 equatorial; B6 on C5 axial; P14 on C13 axial; C17 on C13 equatorial	1.63
4	C4-C5-B6-O7 -66°; C5-B6-O7-H26 179°; C5-B6-O8-H27 -178°; C12-C13-P14-C15 -164°; C1 on C2 equatorial; B6 on C5 axial; N9 on C5 equatorial; C12 on C13 equatorial; P14 on C13 axial; C4 on C5 equatorial; B6 on C5 axial; P14 on C13 axial; C17 on C13 equatorial	3.04

**C[C@H]1CC[C@@]2(B(O)O)NCCC[C@]2(P(C)C)C1**

conformer	shape	energy above the lowest (kcal/mol)
1	C4-C5-B6-O7 42°; C5-B6-O7-H26 -7°; C5-B6-O8-H27 -177°; C12-C13-P14-C15 -152°	0.00
2	C4-C5-B6-O7 -118°; C5-B6-O7-H26 179°; C5-B6-O8-H27 179°; C12-C13-P14-C15 30°; C1 on C2 axial; B6 on C5 axial; N9 on C5 equatorial; C12 on C13 equatorial; P14 on C13 axial; C4 on C5 equatorial; B6 on C5 axial; P14 on C13 axial; C17 on C13 equatorial	0.41
3	C4-C5-B6-O7 -154°; C5-B6-O7-H26 -179°; C5-B6-O8-H27 174°; C12-C13-P14-C15 -50°	0.50

**C[C@H]1CC[C@]2(C(F)F)CC[C@H](N)C[C@H]2NC1**

conformer	shape	energy above the lowest (kcal/mol)
1	C4-C5-C6-F7 -60°; C10-C11-N12-H31 59°; C4 on C5 equatorial; C6 on C5 axial; N12 on C11 axial; N15 on C14 equatorial	0.00
2	C4-C5-C6-F7 -53°; C10-C11-N12-H31 176°; C4 on C5 equatorial; C6 on C5 axial; N12 on C11 axial; N15 on C14 equatorial	0.40
3	C4-C5-C6-F7 -61°; C10-C11-N12-H31 -54°; C4 on C5 equatorial; C6 on C5 axial; N12 on C11 axial; N15 on C14 equatorial	1.25
4	C4-C5-C6-F7 -54°; C10-C11-N12-H31 63°; C4 on C5 equatorial; C6 on C5 axial; N12 on C11 axial; N15 on C14 equatorial	1.50
5	C4-C5-C6-F7 56°; C10-C11-N12-H31 60°; C4 on C5 equatorial; C6 on C5 axial; N12 on C11 axial; N15 on C14 equatorial	2.03

**C[C@H]1CC[C@]2(C(F)F)CC[C@H](N)C[C@@H]2NC1**

conformer	shape	energy above the lowest (kcal/mol)
1	C4-C5-C6-F7 -167°; C10-C11-N12-H31 -175°	0.00
2	C4-C5-C6-F7 -175°; C10-C11-N12-H31 171°	0.27
3	C4-C5-C6-F7 -174°; C10-C11-N12-H31 -66°	0.52
4	C4-C5-C6-F7 74°; C10-C11-N12-H31 171°	1.08
5	C4-C5-C6-F7 74°; C10-C11-N12-H31 -66°	1.28